**Computed heats of reaction (isolated molecules, 298.15 K, ±0.9 kcal/mol)**

reaction	type	reaction enthalpy (kcal/mol)	Gibbs energy of reaction (kcal/mol)
NC(Br)C(=O)NCc1ccc(C(F)(F)F)cc1 + water, O = NC(Br)C(=O)O + NCc1ccc(C(F)(F)F)cc1	hydrolysis of the C(=O)-N bond	9.0	6.1